# Isomers, computed (isolated molecules, 298.15 K)

## C5H7N3S (±0.018 eV)

isomer: relative enthalpy (eV)
NC1Cc2nsnc2C1: 0.000
NC/C=C/c1ncns1: 0.374
c1n[nH]c2c1CNCS2: 0.597
NCc1cnnc(S)c1: 0.951
CCc1cc(S)nnn1: 1.491

## C9H11N5O5S (±0.04 eV)

CCO[C@H](Oc1cncnn1)c1ncc(S(N)(=O)=O)o1: 0.000
CCOC(=O)[C@H](O)c1nnc2c(n1)S[C@@H]2NC[N+](=O)[O-]: 1.845

## C9H12O2 (±0.009 eV)

C#C/C=C/C(=O)OCC(C)C: 0.000
C#C/C=C\C(=O)OCC(C)C: 0.113

## C9H9Br (±0.02 eV)

C=C(C)c1cccc(Br)c1: 0.000
C=C(C)c1ccc(Br)cc1: 0.003
Cc1cccc(/C=C/Br)c1: 0.011
C=CCc1cccc(Br)c1: 0.177
Brc1cccc(C2CC2)c1: 0.401

## C6H10N2O3S (±0.01 eV)

CC(=O)N/C=N\C(=O)C[S@](C)=O: 0.000
CC(=O)N/C=N/C(=O)C[S@](C)=O: 0.150

## C12H12O2 (±0.03 eV)

OCc1ccc2cccc(CO)c2c1: 0.000
COc1cccc2ccc(CO)cc12: 0.244
COc1ccc2cccc(OC)c2c1: 0.493
COc1ccc(-c2ccc(C)cc2)o1: 0.796
COc1ccc(Cc2ccccc2)o1: 1.005

## C11H16OS (±0.01 eV)

COC[C@H]1CC[C@@H](c2cccs2)C1: 0.000
COC[C@H]1CC[C@H](c2cccs2)C1: 0.008

## C5H9O2P (±0.016 eV)

CP(C)/C=C/C(=O)O: 0.000
CP(C)[C@H]1COC1=O: 0.346